Computed conformers (gas phase, atoms numbered as in the SMILES, hydrogens last, from a machine-learned potential, ±0.4 kJ/mol):

**CC(C)[C@]12CCCCC[C@@H]1[C@@H](NN)NCC2**

{"conformer": "1", "shape": "C1-C2-C4-C5 -52°; C10-C11-N12-N13 176°; C11-N12-N13-H37 150°; C2 on C4 axial; C5 on C4 equatorial; C9 on C10 equatorial; N12 on C11 equatorial", "relative_energy_kj_per_mol": 0.0}
{"conformer": "2", "shape": "C1-C2-C4-C5 161°; C10-C11-N12-N13 178°; C11-N12-N13-H37 149°; C2 on C4 axial; C5 on C4 equatorial; C9 on C10 equatorial; N12 on C11 equatorial", "relative_energy_kj_per_mol": 10.0}
{"conformer": "3", "shape": "C1-C2-C4-C5 76°; C10-C11-N12-N13 -170°; C11-N12-N13-H37 -156°", "relative_energy_kj_per_mol": 10.3}
{"conformer": "4", "shape": "C1-C2-C4-C5 -49°; C10-C11-N12-N13 -98°; C11-N12-N13-H37 156°; C2 on C4 axial; C5 on C4 axial; C9 on C10 equatorial; N12 on C11 equatorial", "relative_energy_kj_per_mol": 21.8}
{"conformer": "5", "shape": "C1-C2-C4-C5 -49°; C10-C11-N12-N13 -101°; C11-N12-N13-H37 -30°; C2 on C4 axial; C5 on C4 equatorial; C9 on C10 equatorial; N12 on C11 equatorial", "relative_energy_kj_per_mol": 22.1}

**CC(C)[C@]12CCCCN[C@H]1[C@H](S(N)(=O)=O)NCC2**

{"conformer": "1", "shape": "C1-C2-C4-C5 -71°; C10-C11-S12-N13 155°; C11-S12-N13-H37 -99°; C2 on C4 axial; C5 on C4 equatorial; N9 on C10 axial; S12 on C11 axial", "relative_energy_kj_per_mol": 0.0}
{"conformer": "2", "shape": "C1-C2-C4-C5 171°; C10-C11-S12-N13 -60°; C11-S12-N13-H37 -118°; hydrogen bond N9-H···O14 2.23 Å", "relative_energy_kj_per_mol": 5.5}
{"conformer": "3", "shape": "C1-C2-C4-C5 92°; C10-C11-S12-N13 169°; C11-S12-N13-H37 -147°", "relative_energy_kj_per_mol": 6.2}
{"conformer": "4", "shape": "C1-C2-C4-C5 55°; C10-C11-S12-N13 -60°; C11-S12-N13-H37 -102°", "relative_energy_kj_per_mol": 7.9}
{"conformer": "5", "shape": "C1-C2-C4-C5 -72°; C10-C11-S12-N13 -173°; C11-S12-N13-H37 -113°", "relative_energy_kj_per_mol": 11.0}

**CC(C)[C@]12CCCCN[C@H]1[C@@H](S(N)(=O)=O)NCC2**

{"conformer": "1", "shape": "C1-C2-C4-C5 -71°; C10-C11-S12-N13 71°; C11-S12-N13-H37 75°; C2 on C4 axial; C5 on C4 equatorial; N9 on C10 axial; S12 on C11 equatorial; hydrogen bond N13-H···N9 2.06 Å", "relative_energy_kj_per_mol": 0.0}
{"conformer": "2", "shape": "C1-C2-C4-C5 57°; C10-C11-S12-N13 67°; C11-S12-N13-H37 -49°; C2 on C4 axial; C5 on C4 equatorial; N9 on C10 axial; S12 on C11 equatorial; hydrogen bond N13-H···N9 2.13 Å", "relative_energy_kj_per_mol": 21.8}

**CC(C)[C@]12CCCCN[C@@H]1[C@H](S(N)(=O)=O)NCC2**

{"conformer": "1", "shape": "C1-C2-C4-C5 46°; C10-C11-S12-N13 166°; C11-S12-N13-H37 -103°; C2 on C4 axial; C5 on C4 equatorial; N9 on C10 equatorial; S12 on C11 axial; hydrogen bond N9-H···O15 2.08 Å", "relative_energy_kj_per_mol": 0.0}
{"conformer": "2", "shape": "C1-C2-C4-C5 47°; C10-C11-S12-N13 -84°; C11-S12-N13-H37 -121°; C2 on C4 axial; C5 on C4 equatorial; N9 on C10 equatorial; S12 on C11 axial; hydrogen bond N9-H···O14 2.06 Å", "relative_energy_kj_per_mol": 9.2}
{"conformer": "3", "shape": "C1-C2-C4-C5 -56°; C10-C11-S12-N13 178°; C11-S12-N13-H37 -111°; C2 on C4 axial; C5 on C4 equatorial; N9 on C10 equatorial; S12 on C11 axial", "relative_energy_kj_per_mol": 12.0}
{"conformer": "4", "shape": "C1-C2-C4-C5 173°; C10-C11-S12-N13 51°; C11-S12-N13-H37 -56°; hydrogen bond N9-H···O15 2.26 Å; hydrogen bond N13-H···N9 2.18 Å", "relative_energy_kj_per_mol": 15.8}
{"conformer": "5", "shape": "C1-C2-C4-C5 73°; C10-C11-S12-N13 163°; C11-S12-N13-H37 111°; hydrogen bond N9-H···O14 2.15 Å", "relative_energy_kj_per_mol": 19.6}

**CC(C)[C@]12CCCCS[C@H]1SN(C(=O)O)C2**

{"conformer": "1", "shape": "C1-C2-C4-C5 -166°; S11-N12-C13-O14 163°; N12-C13-O15-H33 -177°", "relative_energy_kj_per_mol": 0.0}
{"conformer": "2", "shape": "C1-C2-C4-C5 -48°; S11-N12-C13-O14 -170°; N12-C13-O15-H33 178°", "relative_energy_kj_per_mol": 0.1}
{"conformer": "3", "shape": "C1-C2-C4-C5 59°; S11-N12-C13-O14 -5°; N12-C13-O15-H33 178°", "relative_energy_kj_per_mol": 3.1}
{"conformer": "4", "shape": "C1-C2-C4-C5 56°; S11-N12-C13-O14 10°; N12-C13-O15-H33 -177°", "relative_energy_kj_per_mol": 5.5}
{"conformer": "5", "shape": "C1-C2-C4-C5 -64°; S11-N12-C13-O14 -11°; N12-C13-O15-H33 177°", "relative_energy_kj_per_mol": 12.4}

**CC(C)[C@]12CCCN[C@H](C(=O)c3nnn[nH]3)N[C@H]1NC2**

{"conformer": "1", "shape": "C1-C2-C4-C5 -176°; N8-C9-C10-O11 -27°; C9-C10-C12-N13 -3°", "relative_energy_kj_per_mol": 0.0}
{"conformer": "2", "shape": "C1-C2-C4-C5 -157°; N8-C9-C10-O11 -11°; C9-C10-C12-N13 -12°; hydrogen bond N8-H···O11 2.22 Å", "relative_energy_kj_per_mol": 6.1}
{"conformer": "3", "shape": "C1-C2-C4-C5 176°; N8-C9-C10-O11 -129°; C9-C10-C12-N13 153°; hydrogen bond N16-H···N8 2.14 Å; hydrogen bond N17-H···O11 2.09 Å", "relative_energy_kj_per_mol": 7.4}
{"conformer": "4", "shape": "C1-C2-C4-C5 -176°; N8-C9-C10-O11 -138°; C9-C10-C12-N13 161°; hydrogen bond N16-H···N8 2.11 Å", "relative_energy_kj_per_mol": 8.8}
{"conformer": "5", "shape": "C1-C2-C4-C5 78°; N8-C9-C10-O11 -20°; C9-C10-C12-N13 -1°", "relative_energy_kj_per_mol": 9.9}